# Conformers (computed, gas phase, atoms numbered as in the SMILES, hydrogens last, ±0.4 kJ/mol)

## N/C=C\c1ccco1

conformer: shape | relative energy (kJ/mol)
1: H9-N1-C2-C3 157°; C2-C3-C4-C5 179° | 0.0
2: H9-N1-C2-C3 -156°; C2-C3-C4-C5 -21° | 5.0

## F[C@@H]1C[C@@H]2C[C@@H](SC3CCCC3)[C@@H](Br)[C@@H]2C1

1: C5-C6-S7-C8 -151°; C6-S7-C8-C9 -174° | 0.0
2: C5-C6-S7-C8 -152°; C6-S7-C8-C9 72° | 0.8
3: C5-C6-S7-C8 -74°; C6-S7-C8-C9 174° | 2.7
4: C5-C6-S7-C8 177°; C6-S7-C8-C9 60° | 5.7
5: C5-C6-S7-C8 -180°; C6-S7-C8-C9 179° | 6.5

## F[C@@H]1C[C@@H]2C[C@@H](SC3CCCC3)[C@H](Br)[C@@H]2C1

1: C5-C6-S7-C8 -158°; C6-S7-C8-C9 57° | 0.0
2: C5-C6-S7-C8 -113°; C6-S7-C8-C9 -66° | 3.5
3: C5-C6-S7-C8 -175°; C6-S7-C8-C9 177° | 3.5
4: C5-C6-S7-C8 -95°; C6-S7-C8-C9 62° | 3.7
5: C5-C6-S7-C8 -62°; C6-S7-C8-C9 -59° | 5.1